**Effects of one substituent (computed, isolated molecules, 298.15 K, from a machine-learned potential, ±2 kJ/mol)**

**Bond dissociation enthalpy**

| substituent | molecule | product | bond dissociation enthalpy (kJ/mol) |
| --- | --- | --- | --- |
| formyl | NC(CC=O)c1ccc(F)cc1 | N[CH]c1ccc(F)cc1 + [CH2]C=O | 278 |
| trimethylsilyl | C[Si](C)(C)CC(N)c1ccc(F)cc1 | [CH2][Si](C)(C)C + N[CH]c1ccc(F)cc1 | 293 |
| cyclobutyl | NC(CC1CCC1)c1ccc(F)cc1 | N[CH]c1ccc(F)cc1 + [CH2]C1CCC1 | 300 |
| ethyl | CCCC(N)c1ccc(F)cc1 | [CH2]CC + N[CH]c1ccc(F)cc1 | 301 |
| allyl | C=CCCC(N)c1ccc(F)cc1 | [CH2]CC=C + N[CH]c1ccc(F)cc1 | 301 |
| H | CC(N)c1ccc(F)cc1 | [CH3] + N[CH]c1ccc(F)cc1 | 302 |
| cyanomethyl | N#CCCC(N)c1ccc(F)cc1 | [CH2]CC#N + N[CH]c1ccc(F)cc1 | 311 |

**Deprotonation enthalpy**

| substituent | molecule | product | deprotonation enthalpy (kJ/mol) |
| --- | --- | --- | --- |
| methylsulfonyl | CC(C)c1cccc(S(=O)(=O)NCS(C)(=O)=O)c1 | CC(C)c1cccc(S(=O)(=O)[N-]CS(C)(=O)=O)c1 | 1373 |
| carboxy | CC(C)c1cccc(S(=O)(=O)NCC(=O)O)c1 | CC(C)c1cccc(S(=O)(=O)[N-]CC(=O)O)c1 | 1374 |
| nitro | CC(C)c1cccc(S(=O)(=O)NC[N+](=O)[O-])c1 | CC(C)c1cccc(S(=O)(=O)[N-]C[N+](=O)[O-])c1 | 1381 |
| trifluoromethyl | CC(C)c1cccc(S(=O)(=O)NCC(F)(F)F)c1 | CC(C)c1cccc(S(=O)(=O)[N-]CC(F)(F)F)c1 | 1394 |
| acetamido | CC(=O)NCNS(=O)(=O)c1cccc(C(C)C)c1 | CC(=O)NC[N-]S(=O)(=O)c1cccc(C(C)C)c1 | 1415 |
| mercapto | CC(C)c1cccc(S(=O)(=O)NCS)c1 | CC(C)c1cccc(S(=O)(=O)[N-]CS)c1 | 1416 |
| hydroxy | CC(C)c1cccc(S(=O)(=O)NCO)c1 | CC(C)c1cccc(S(=O)(=O)[N-]CO)c1 | 1417 |
| methoxy | COCNS(=O)(=O)c1cccc(C(C)C)c1 | COC[N-]S(=O)(=O)c1cccc(C(C)C)c1 | 1422 |
| methoxycarbonyl | COC(=O)CNS(=O)(=O)c1cccc(C(C)C)c1 | COC(=O)C[N-]S(=O)(=O)c1cccc(C(C)C)c1 | 1426 |
| amino | CC(C)c1cccc(S(=O)(=O)NCN)c1 | CC(C)c1cccc(S(=O)(=O)[N-]CN)c1 | 1427 |
| vinyl | C=CCNS(=O)(=O)c1cccc(C(C)C)c1 | C=CC[N-]S(=O)(=O)c1cccc(C(C)C)c1 | 1430 |
| ethyl | CCCNS(=O)(=O)c1cccc(C(C)C)c1 | CCC[N-]S(=O)(=O)c1cccc(C(C)C)c1 | 1436 |

**Proton affinity**

| substituent | molecule | product | proton affinity (kJ/mol) |
| --- | --- | --- | --- |
| cyano | C#CC(C#N)NC(=O)c1ccccc1 | C#CC(C#N)NC(=[OH+])c1ccccc1 | 865 |
| fluoro | C#CC(F)NC(=O)c1ccccc1 | C#CC(F)NC(=[OH+])c1ccccc1 | 874 |
| mercapto | C#CC(S)NC(=O)c1ccccc1 | C#CC(S)NC(=[OH+])c1ccccc1 | 888 |
| vinyl | C#CC(C=C)NC(=O)c1ccccc1 | C#CC(C=C)NC(=[OH+])c1ccccc1 | 909 |
| isopropyl | C#CC(NC(=O)c1ccccc1)C(C)C | C#CC(NC(=[OH+])c1ccccc1)C(C)C | 911 |
| methoxy | C#CC(NC(=O)c1ccccc1)OC | C#CC(NC(=[OH+])c1ccccc1)OC | 915 |
| tert-butyl | C#CC(NC(=O)c1ccccc1)C(C)(C)C | C#CC(NC(=[OH+])c1ccccc1)C(C)(C)C | 915 |
| acetyl | C#CC(NC(=O)c1ccccc1)C(C)=O | C#CC(NC(=[OH+])c1ccccc1)C(C)=O | 916 |
| phenyl | C#CC(NC(=O)c1ccccc1)c1ccccc1 | C#CC(NC(=[OH+])c1ccccc1)c1ccccc1 | 917 |
| cyclopropyl | C#CC(NC(=O)c1ccccc1)C1CC1 | C#CC(NC(=[OH+])c1ccccc1)C1CC1 | 918 |
| amino | C#CC(N)NC(=O)c1ccccc1 | C#CC(N)NC(=[OH+])c1ccccc1 | 933 |
| carbamoyl | C#CC(NC(=O)c1ccccc1)C(N)=O | C#CC(NC(=[OH+])c1ccccc1)C(N)=O | 939 |